Computed geometry and vibrations (gas phase, Å, at the energy minimum)

**O=C(OC(F)F)[C@]1(CO)OCC[C@H](O)[C@H]1Cl, C8H11ClF2O5**

Frequencies (harmonic, cm-1): 32, 44, 71, 100, 112, 133, 152, 172, 185, 219, 232, 262, 300, 309, 340, 351, 387, 419, 452, 457, 506, 514, 536, 569, 645, 663, 733, 751, 806, 867, 880, 902, 946, 973, 1012, 1054, 1090, 1094, 1108, 1113, 1129, 1151, 1157, 1179, 1186, 1227, 1243, 1255, 1263, 1291, 1328, 1344, 1374, 1387, 1390, 1398, 1414, 1423, 1428, 1445, 1477, 1498, 1522, 1802, 3052, 3070, 3072, 3080, 3112, 3123, 3134, 3139, 3171, 3817, 3824
Zero-point energy: 534.7 kJ/mol
Entropy at 298.15 K (vibrations below 60 cm^-1 counted as 60): 522.2 J/(mol K)
Rotational constants (GHz): 0.781, 0.354, 0.305

27
C8H11ClF2O5
O -0.695 -1.216 1.796
O -0.884 -1.651 -1.231
H -1.168 0.917 -1.358
Cl 2.990 -0.960 -0.711
O 1.082 1.628 2.336
H -0.028 2.010 -2.153
F -3.666 1.099 0.892
H -0.219 -0.262 -3.280
H -2.960 -0.637 1.585
C 0.751 0.162 0.440
F -2.740 0.891 2.835
C 1.686 0.615 1.565
C -2.743 0.426 1.583
C 1.259 -1.092 -0.285
H 1.886 -0.220 2.233
H -0.897 -2.462 -0.715
H 1.427 0.139 -2.772
C -0.563 -0.221 1.139
O 0.641 1.274 -0.410
C -0.119 1.075 -1.607
O -1.526 0.715 0.981
H 1.179 -1.942 0.388
C 0.463 -1.341 -1.568
H 2.617 0.949 1.109
H 0.877 2.354 1.740
H 0.926 -2.163 -2.116
C 0.423 -0.086 -2.417

**O=C(OC(F)F)[C@]1(CO)OCC[C@H](O)[C@@H]1Cl, C8H11ClF2O5**

Frequencies (harmonic, cm-1): 36, 39, 80, 94, 102, 119, 151, 166, 190, 218, 251, 262, 289, 318, 344, 384, 417, 425, 455, 475, 486, 522, 563, 571, 621, 663, 722, 781, 807, 852, 877, 919, 939, 952, 1032, 1054, 1081, 1096, 1111, 1116, 1126, 1148, 1157, 1184, 1193, 1218, 1241, 1245, 1270, 1291, 1311, 1342, 1386, 1389, 1392, 1401, 1407, 1418, 1434, 1437, 1477, 1504, 1524, 1832, 3026, 3037, 3058, 3092, 3094, 3112, 3143, 3148, 3176, 3795, 3805
Zero-point energy: 534.7 kJ/mol
Entropy at 298.15 K (vibrations below 60 cm^-1 counted as 60): 521.0 J/(mol K)
Rotational constants (GHz): 0.612, 0.409, 0.379

27
C8H11ClF2O5
H -2.269 -1.183 0.906
C 0.939 0.067 -2.033
F 1.884 -0.103 3.164
O 1.448 -1.492 0.410
C -0.627 -0.437 -0.280
H -0.114 1.817 -2.706
O 1.214 1.772 0.322
H -1.812 1.170 -0.975
H -1.006 -2.806 -1.001
H 0.905 2.018 1.200
H 1.805 -0.188 -1.427
Cl -1.747 1.586 1.314
H -0.195 2.984 -0.593
F 0.270 -1.209 4.086
C 0.452 -0.902 0.705
H 1.476 -1.994 2.698
C 0.975 -1.070 2.962
H 1.116 -0.255 -3.055
H -2.582 -1.061 -0.841
C -1.027 1.048 -0.230
C 0.647 1.554 -1.971
C 0.148 1.946 -0.590
H 1.551 2.119 -2.196
O -0.196 -0.697 -1.600
C -1.845 -1.340 -0.082
O -1.487 -2.696 -0.175
O 0.080 -0.649 1.991